**Computed bond strengths (gas phase, 298.15 K, from a machine-learned potential, ±2 kJ/mol)**

CC(C)(C)c1cccc(CCC(N)=O)c1

bond: radicals formed | bond dissociation enthalpy (kJ/mol)
- C-H: CC(C)(C)c1cc[c]c(CCC(N)=O)c1 + hydrogen atom ([H]) | 471
- N-H: CC(C)(C)c1cccc(CCC([NH])=O)c1 + hydrogen atom ([H]) | 470
- C-H: CC(C)(C)c1c[c]cc(CCC(N)=O)c1 + hydrogen atom ([H]) | 469
- C-H: CC(C)(C)c1[c]c(CCC(N)=O)ccc1 + hydrogen atom ([H]) | 467
- C-H: CC(C)(C)c1[c]ccc(CCC(N)=O)c1 + hydrogen atom ([H]) | 467
- C-C: CC(C)(C)c1c[c]ccc1 + [CH2]CC(N)=O | 435
- C-H: [CH2]C(C)(C)c1cccc(CCC(N)=O)c1 + hydrogen atom ([H]) | 428
- C-N: CC(C)(C)c1cccc(CC[C]=O)c1 + amino radical ([NH2]) | 416
- C-C: tert-butyl radical (C[C](C)C) + NC(=O)CCc1c[c]ccc1 | 413
- C-H: CC(C)(C)c1cccc(C[CH]C(N)=O)c1 + hydrogen atom ([H]) | 396
- C-C: [CH2]Cc1cccc(C(C)(C)C)c1 + N[C]=O | 373
- C-H: CC(C)(C)c1cccc([CH]CC(N)=O)c1 + hydrogen atom ([H]) | 369
- C-C: methyl radical ([CH3]) + C[C](C)c1cccc(CCC(N)=O)c1 | 319
- C-C: [CH2]c1cccc(C(C)(C)C)c1 + [CH2]C(N)=O | 316

CC(C)(C)c1cccc(CCC2CC2)c1

- C-H: CC(C)(C)c1cc[c]c(CCC2CC2)c1 + hydrogen atom ([H]) | 472
- C-H: CC(C)(C)c1c[c]cc(CCC2CC2)c1 + hydrogen atom ([H]) | 469
- C-H: CC(C)(C)c1[c]ccc(CCC2CC2)c1 + hydrogen atom ([H]) | 467
- C-H: CC(C)(C)c1[c]c(CCC2CC2)ccc1 + hydrogen atom ([H]) | 465
- C-H: CC(C)(C)c1cccc(CCC2[CH]C2)c1 + hydrogen atom ([H]) | 455
- C-H: CC(C)(C)c1cccc(CC[C]2CC2)c1 + hydrogen atom ([H]) | 444
- C-C: CC(C)(C)c1c[c]ccc1 + [CH2]CC1CC1 | 431
- C-H: [CH2]C(C)(C)c1cccc(CCC2CC2)c1 + hydrogen atom ([H]) | 428
- C-C: [CH2]Cc1cccc(C(C)(C)C)c1 + [CH]1CC1 | 415
- C-C: tert-butyl radical (C[C](C)C) + [c]1cccc(CCC2CC2)c1 | 411
- C-H: CC(C)(C)c1cccc(C[CH]C2CC2)c1 + hydrogen atom ([H]) | 407
- C-H: CC(C)(C)c1cccc([CH]CC2CC2)c1 + hydrogen atom ([H]) | 370
- C-C: methyl radical ([CH3]) + C[C](C)c1cccc(CCC2CC2)c1 | 319
- C-C: [CH2]c1cccc(C(C)(C)C)c1 + [CH2]C1CC1 | 314

CC(C)(C)c1cccc(CCC=O)c1

- C-H: CC(C)(C)c1cc[c]c(CCC=O)c1 + hydrogen atom ([H]) | 471
- C-H: CC(C)(C)c1c[c]cc(CCC=O)c1 + hydrogen atom ([H]) | 469
- C-H: CC(C)(C)c1[c]ccc(CCC=O)c1 + hydrogen atom ([H]) | 467
- C-H: CC(C)(C)c1[c]c(CCC=O)ccc1 + hydrogen atom ([H]) | 466
- C-C: CC(C)(C)c1c[c]ccc1 + [CH2]CC=O | 430
- C-H: [CH2]C(C)(C)c1cccc(CCC=O)c1 + hydrogen atom ([H]) | 428
- C-C: tert-butyl radical (C[C](C)C) + O=CCCc1c[c]ccc1 | 412
- C-H: CC(C)(C)c1cccc(C[CH]C=O)c1 + hydrogen atom ([H]) | 378
- C-H: CC(C)(C)c1cccc(CC[C]=O)c1 + hydrogen atom ([H]) | 373
- C-H: CC(C)(C)c1cccc([CH]CC=O)c1 + hydrogen atom ([H]) | 369
- C-C: [CH2]Cc1cccc(C(C)(C)C)c1 + formyl radical ([CH]=O) | 353
- C-C: methyl radical ([CH3]) + C[C](C)c1cccc(CCC=O)c1 | 319
- C-C: [CH2]c1cccc(C(C)(C)C)c1 + [CH2]C=O | 297

CC(C)(C)c1cccc(CCCO)c1

- C-H: CC(C)(C)c1cc[c]c(CCCO)c1 + hydrogen atom ([H]) | 471
- C-H: CC(C)(C)c1c[c]cc(CCCO)c1 + hydrogen atom ([H]) | 469
- C-H: CC(C)(C)c1[c]ccc(CCCO)c1 + hydrogen atom ([H]) | 467
- C-H: CC(C)(C)c1[c]c(CCCO)ccc1 + hydrogen atom ([H]) | 465
- O-H: CC(C)(C)c1cccc(CCC[O])c1 + hydrogen atom ([H]) | 438
- C-C: CC(C)(C)c1c[c]ccc1 + [CH2]CCO | 432
- C-H: [CH2]C(C)(C)c1cccc(CCCO)c1 + hydrogen atom ([H]) | 428
- C-H: CC(C)(C)c1cccc(C[CH]CO)c1 + hydrogen atom ([H]) | 417
- C-C: tert-butyl radical (C[C](C)C) + OCCCc1c[c]ccc1 | 410
- C-O: [CH2]CCc1cccc(C(C)(C)C)c1 + hydroxyl radical ([OH]) | 397
- C-H: CC(C)(C)c1cccc(CC[CH]O)c1 + hydrogen atom ([H]) | 396
- C-H: CC(C)(C)c1cccc([CH]CCO)c1 + hydrogen atom ([H]) | 371
- C-C: [CH2]Cc1cccc(C(C)(C)C)c1 + [CH2]O | 366
- C-C: [CH2]c1cccc(C(C)(C)C)c1 + [CH2]CO | 327
- C-C: methyl radical ([CH3]) + C[C](C)c1cccc(CCCO)c1 | 318

CC(C)(C)c1cccc(CCCl)c1

- C-H: CC(C)(C)c1cc[c]c(CCCl)c1 + hydrogen atom ([H]) | 473
- C-H: CC(C)(C)c1c[c]cc(CCCl)c1 + hydrogen atom ([H]) | 470
- C-H: CC(C)(C)c1[c]ccc(CCCl)c1 + hydrogen atom ([H]) | 467
- C-H: CC(C)(C)c1[c]c(CCCl)ccc1 + hydrogen atom ([H]) | 465
- C-C: CC(C)(C)c1c[c]ccc1 + [CH2]CCl | 429
- C-H: [CH2]C(C)(C)c1cccc(CCCl)c1 + hydrogen atom ([H]) | 427
- C-C: tert-butyl radical (C[C](C)C) + ClCCc1c[c]ccc1 | 412
- C-H: CC(C)(C)c1cccc(C[CH]Cl)c1 + hydrogen atom ([H]) | 411
- C-H: CC(C)(C)c1cccc([CH]CCl)c1 + hydrogen atom ([H]) | 370
- C-Cl: [CH2]Cc1cccc(C(C)(C)C)c1 + chlorine atom ([Cl]) | 358
- C-C: [CH2]c1cccc(C(C)(C)C)c1 + [CH2]Cl | 321
- C-C: methyl radical ([CH3]) + C[C](C)c1cccc(CCCl)c1 | 318

CC(C)(C)c1cccc(CCF)c1

- C-F: [CH2]Cc1cccc(C(C)(C)C)c1 + fluorine atom ([F]) | 475
- C-H: CC(C)(C)c1cc[c]c(CCF)c1 + hydrogen atom ([H]) | 473
- C-H: CC(C)(C)c1c[c]cc(CCF)c1 + hydrogen atom ([H]) | 470
- C-H: CC(C)(C)c1[c]ccc(CCF)c1 + hydrogen atom ([H]) | 467
- C-H: CC(C)(C)c1[c]c(CCF)ccc1 + hydrogen atom ([H]) | 466
- C-C: CC(C)(C)c1c[c]ccc1 + [CH2]CF | 433
- C-H: [CH2]C(C)(C)c1cccc(CCF)c1 + hydrogen atom ([H]) | 429
- C-H: CC(C)(C)c1cccc(C[CH]F)c1 + hydrogen atom ([H]) | 418
- C-C: tert-butyl radical (C[C](C)C) + FCCc1c[c]ccc1 | 412
- C-H: CC(C)(C)c1cccc([CH]CF)c1 + hydrogen atom ([H]) | 376
- C-C: [CH2]c1cccc(C(C)(C)C)c1 + [CH2]F | 334
- C-C: methyl radical ([CH3]) + C[C](C)c1cccc(CCF)c1 | 318